**Computed enthalpies of homolysis of CC(=O)Oc1cccc2ccccc12 (gas phase, 298.15 K, ±0.03 eV)**

bond,radicals formed,enthalpy of homolysis (eV)
C-C,[CH3] + O=[C]Oc1cccc2ccccc12,4.057
C-O,C[C]=O + [O]c1cccc2ccccc12,3.021
C-O,CC([O])=O + [c]1cccc2ccccc12,4.336
C-H,[CH2]C(=O)Oc1cccc2ccccc12 + [H],4.271
C-H,CC(=O)Oc1[c]ccc2ccccc12 + [H],4.926
C-H,CC(=O)Oc1c[c]cc2ccccc12 + [H],4.904
C-H,CC(=O)Oc1cc[c]c2ccccc12 + [H],4.924
C-H,CC(=O)Oc1cccc2[c]cccc12 + [H],4.910
C-H,CC(=O)Oc1cccc2c[c]ccc12 + [H],4.892
C-H,CC(=O)Oc1cccc2cc[c]cc12 + [H],4.893
C-H,CC(=O)Oc1cccc2ccc[c]c12 + [H],4.906